## Reaction energies, calculated (gas phase, 298.15 K, machine-learned potential, ±0.03 eV)

| reaction | type | reaction enthalpy (eV) |
| --- | --- | --- |
| CSc1ccc(C#N)cn1 + ClCl (chlorine) -> N#Cc1ccc(SCCl)nc1 + Cl (hydrogen chloride) | chlorination of a saturated carbon | -1.093 |
| CSc1ccc(C#N)cn1 + O[N+](=O)[O-] (nitric acid) -> CSc1cc([N+](=O)[O-])c(C#N)cn1 + O (water) | nitration of the aromatic ring with nitric acid | -0.943 |
| CSc1ccc(C#N)nc1 + ClCl (chlorine) -> N#Cc1ccc(SCCl)cn1 + Cl (hydrogen chloride) | chlorination of a saturated carbon | -1.095 |
| CSc1ccc(C#N)nc1 + ClCl (chlorine) -> CSc1cnc(C#N)c(Cl)c1 + Cl (hydrogen chloride) | chlorination of the aromatic ring | -1.161 |
| CSc1ccc(C(=O)O)cn1 + ClCl (chlorine) -> CSc1ncc(C(=O)O)cc1Cl + Cl (hydrogen chloride) | chlorination of the aromatic ring | -1.209 |
| CSc1ccc(C(=O)O)cn1 + O[N+](=O)[O-] (nitric acid) -> CSc1cc([N+](=O)[O-])c(C(=O)O)cn1 + O (water) | nitration of the aromatic ring with nitric acid | -0.885 |